Computed electron affinities of radicals (isolated molecules, 298.15 K, ±2 kJ/mol)

radical: anion, electron affinity (kJ/mol)
- CN(CC[O])C(=O)CCl: CN(CC[O-])C(=O)CCl, 253.1
- CN(CCO)C(=O)[CH]Cl: CN(CCO)C(=O)[CH-]Cl, 192.0